Computed conformers (isolated molecules, atoms numbered as in the SMILES, hydrogens last, machine-learned potential, ±0.1 kcal/mol)

CS(=O)(=O)[C@H]1CC[C@H](/C=C/c2snc3ccncc23)NC1:

conformer	shape	energy above the lowest (kcal/mol)
1	C1-S2-C5-C6 173°; C7-C8-C9-C10 118°; C9-C10-C11-S12 2°; S2 on C5 equatorial; C9 on C8 equatorial	0.00
2	C1-S2-C5-C6 68°; C7-C8-C9-C10 -106°; C9-C10-C11-S12 18°; S2 on C5 equatorial; C9 on C8 equatorial	0.09
3	C1-S2-C5-C6 171°; C7-C8-C9-C10 -107°; C9-C10-C11-S12 2°; S2 on C5 equatorial; C9 on C8 equatorial	0.09
4	C1-S2-C5-C6 -61°; C7-C8-C9-C10 116°; C9-C10-C11-S12 -7°; S2 on C5 equatorial; C9 on C8 equatorial	0.57
5	C1-S2-C5-C6 68°; C7-C8-C9-C10 -103°; C9-C10-C11-S12 -150°; S2 on C5 equatorial; C9 on C8 equatorial	0.74

CS(=O)(=O)[C@H]1CC[C@@H](/C=C/c2snc3ccncc23)NC1:

conformer	shape	energy above the lowest (kcal/mol)
1	C1-S2-C5-C6 -63°; C7-C8-C9-C10 142°; C9-C10-C11-S12 -6°; S2 on C5 equatorial; C9 on C8 axial	0.00
2	C1-S2-C5-C6 -64°; C7-C8-C9-C10 -15°; C9-C10-C11-S12 -1°; S2 on C5 equatorial; C9 on C8 axial	0.78
3	C1-S2-C5-C6 -145°; C7-C8-C9-C10 -118°; C9-C10-C11-S12 -13°; S2 on C5 axial; C9 on C8 equatorial	1.28
4	C1-S2-C5-C6 82°; C7-C8-C9-C10 -117°; C9-C10-C11-S12 -153°; S2 on C5 axial; C9 on C8 equatorial	1.38
5	C1-S2-C5-C6 -149°; C7-C8-C9-C10 -116°; C9-C10-C11-S12 155°; S2 on C5 axial; C9 on C8 equatorial	2.00

CS(=O)(=O)[C@H]1CC[C@H](/C=N\OC(=O)C2C[C@H]3CCCC[C@@H]3C2)C1:

conformer	shape	energy above the lowest (kcal/mol)
1	C1-S2-C5-C6 62°; C7-C8-C9-N10 167°; C9-N10-O11-C12 170°; N10-O11-C12-O13 -1°; O11-C12-C14-C15 64°; C15 on C16 equatorial; C22 on C21 equatorial	0.00
2	C1-S2-C5-C6 70°; C7-C8-C9-N10 -66°; C9-N10-O11-C12 -167°; N10-O11-C12-O13 -176°; O11-C12-C14-C15 -174°; C15 on C16 equatorial; C22 on C21 equatorial	0.72
3	C1-S2-C5-C6 -175°; C7-C8-C9-N10 -65°; C9-N10-O11-C12 -173°; N10-O11-C12-O13 2°; O11-C12-C14-C15 163°; C15 on C16 equatorial; C22 on C21 equatorial	0.90
4	C1-S2-C5-C6 180°; C7-C8-C9-N10 -179°; C9-N10-O11-C12 173°; N10-O11-C12-O13 -180°; O11-C12-C14-C15 -73°; C15 on C16 equatorial; C22 on C21 equatorial	1.98
5	C1-S2-C5-C6 -179°; C7-C8-C9-N10 179°; C9-N10-O11-C12 175°; N10-O11-C12-O13 -179°; O11-C12-C14-C15 168°; C15 on C16 equatorial; C22 on C21 equatorial	2.01